Geometry, calculated (gas phase, Å, at the energy minimum):

21
C6H11NO3
H -0.37 -4.03 -1.74
H 2.51 1.57 -1.05
C -0.99 0.13 -0.28
C -0.25 1.07 0.62
H -0.68 2.76 3.31
C -0.81 -2.07 -1.08
C -0.05 2.41 2.50
H -0.40 -3.83 0.02
H -1.04 0.47 -1.31
H -2.00 0.02 0.11
C -0.10 -3.38 -0.92
H 0.90 1.66 -1.79
N -0.81 1.48 1.68
H 1.53 0.10 -1.20
C 1.50 1.17 -1.02
H 0.83 1.93 2.92
O -0.32 -1.14 -0.23
H 0.29 3.27 1.92
H 0.97 -3.22 -0.89
O 1.01 1.46 0.28
O -1.72 -1.84 -1.84

Structure: C/N=C(/COC(C)=O)OC

21
C6H11NO3
N 1.92 0.39 0.68
C 0.67 0.29 0.57
O -0.11 1.34 0.28
H -0.23 -1.16 1.86
H -3.64 -1.38 -1.01
H -3.07 -0.67 -2.54
C -1.58 -0.83 -1.03
H -0.16 3.29 -0.22
H 2.32 -1.31 1.91
H 1.28 2.41 -0.83
C -3.00 -0.62 -1.46
H 1.18 2.85 0.88
O -1.48 -0.87 0.31
O -0.63 -0.96 -1.77
C -0.14 -0.97 0.79
C 0.61 2.55 0.01
H 3.71 -0.55 1.16
H 2.63 -1.54 0.18
H 0.37 -1.80 0.31
H -3.33 0.35 -1.10
C 2.67 -0.82 1.00

Structure: C/N=C(\COC(C)=O)OC

19
C5H8F3NO2
O 1.30 0.98 0.17
H -1.16 1.46 0.97
H -0.32 1.33 -1.08
H -0.55 -3.70 -1.27
N -1.11 -0.68 0.77
H -2.36 0.54 1.89
O -0.15 -1.75 -1.00
C 0.37 0.53 -0.83
F 2.79 2.38 0.83
C -1.33 0.54 1.53
C 1.97 2.08 -0.16
H -0.46 -3.20 0.45
H -1.88 -2.78 -0.52
F 2.69 1.94 -1.28
H 0.91 0.21 -1.72
C -0.37 -0.65 -0.25
C -0.81 -2.93 -0.55
F 1.17 3.14 -0.36
H -0.68 0.55 2.40

Structure: C/N=C(\COC(F)(F)F)OC

26
C10H13NO2
N -1.33 -1.66 0.67
H -3.21 -0.47 -0.64
O -2.30 0.38 1.02
C 0.77 1.88 -1.86
C -0.21 -2.57 0.85
H 0.37 -2.38 1.76
H -4.17 0.67 0.35
H 3.85 0.53 -2.22
C -3.46 -0.15 0.37
H 2.25 2.00 -3.41
C 2.90 0.77 -1.77
C 2.00 1.59 -2.45
H -3.85 -1.00 0.92
C -0.12 0.18 1.88
O 1.14 -0.03 1.28
C -1.27 -0.49 1.13
H -0.04 -0.27 2.87
H 3.27 -0.40 0.00
H -0.52 1.59 -0.18
C 2.58 0.24 -0.53
H -0.34 1.24 1.99
H 0.06 2.51 -2.37
H 0.47 -2.49 0.00
C 0.44 1.36 -0.61
C 1.35 0.54 0.05
H -0.60 -3.58 0.89

Structure: C/N=C(\COc1ccccc1)OC

28
C11H12F3NO
C 2.18 -1.67 -0.25
H -1.34 -0.68 0.98
C -3.19 2.47 0.89
H 3.17 -1.96 -0.59
H -3.93 2.44 1.69
C 1.42 -4.01 -0.71
H 0.51 1.34 -1.61
C -0.95 1.93 0.60
C -0.36 -0.96 0.63
C 1.16 -2.62 -0.22
H -3.12 3.49 0.51
C 0.65 -0.00 0.60
F 2.70 -4.36 -0.58
H -0.39 2.54 -2.55
H -0.89 -3.00 0.26
C 0.00 2.30 -1.57
H 2.71 0.37 0.12
F 0.69 -4.92 -0.04
H 0.70 3.08 -1.26
H -3.54 1.84 0.07
H 0.35 1.44 2.15
C 0.38 1.41 1.06
N -1.92 2.00 1.42
H 1.19 2.06 0.73
O -1.13 2.25 -0.71
C 1.92 -0.37 0.15
F 1.11 -4.14 -2.01
C -0.11 -2.26 0.23

Structure: C/N=C(/Cc1ccc(C(F)(F)F)cc1)OC